## Electron affinities of radicals (computed, gas phase, 298.15 K, ±2 kJ/mol)

radical,anion,electron affinity (kJ/mol)
CC(=O)[C]1CCC(=O)O1,CC(=O)[C-]1CCC(=O)O1,173
CC(=O)C1C[CH]C(=O)O1,CC(=O)C1C[CH-]C(=O)O1,205
NC(=O)CC=N[CH]C=O,NC(=O)CC=N[CH-]C=O,233
[CH2]C(=O)C1CCC(=O)O1,[CH2-]C(=O)C1CCC(=O)O1,233
NC(=O)[CH]C=NCC=O,NC(=O)[CH-]C=NCC=O,247
[NH]C(=O)CC=NCC=O,[NH-]C(=O)CC=NCC=O,316